Conformers (calculated, gas phase, atoms numbered as in the SMILES, hydrogens last, from a machine-learned potential, ±0.1 kcal/mol)

CC(C)(C)[C@]1(NN)CCCS[C@@H](NC=O)[C@@H]1C(F)F

| conformer | shape | energy above the lowest (kcal/mol) |
| --- | --- | --- |
| 1 | C1-C2-C5-N6 70°; C2-C5-N6-N7 -174°; C5-N6-N7-H30 -42°; S11-C12-N13-C14 -89°; C12-N13-C14-O15 -11° | 0.00 |
| 2 | C1-C2-C5-N6 70°; C2-C5-N6-N7 178°; C5-N6-N7-H30 145°; S11-C12-N13-C14 -88°; C12-N13-C14-O15 167° | 0.05 |
| 3 | C1-C2-C5-N6 -36°; C2-C5-N6-N7 -67°; C5-N6-N7-H30 -33°; S11-C12-N13-C14 -96°; C12-N13-C14-O15 -5° | 0.57 |
| 4 | C1-C2-C5-N6 69°; C2-C5-N6-N7 78°; C5-N6-N7-H30 148°; S11-C12-N13-C14 -96°; C12-N13-C14-O15 -5° | 0.79 |
| 5 | C1-C2-C5-N6 83°; C2-C5-N6-N7 -72°; C5-N6-N7-H30 150°; S11-C12-N13-C14 -93°; C12-N13-C14-O15 -10° | 1.09 |

C[C@H](CC(N)=O)Cc1ccccc1

| conformer | shape | energy above the lowest (kcal/mol) |
| --- | --- | --- |
| 1 | C1-C2-C3-C4 170°; C2-C3-C4-N5 150°; C3-C4-N5-H20 6°; C1-C2-C7-C8 -69°; C2-C7-C8-C9 106° | 0.00 |
| 2 | C1-C2-C3-C4 149°; C2-C3-C4-N5 132°; C3-C4-N5-H20 -171°; C1-C2-C7-C8 172°; C2-C7-C8-C9 -112° | 0.01 |
| 3 | C1-C2-C3-C4 -57°; C2-C3-C4-N5 112°; C3-C4-N5-H20 3°; C1-C2-C7-C8 -174°; C2-C7-C8-C9 -99° | 0.12 |
| 4 | C1-C2-C3-C4 66°; C2-C3-C4-N5 -151°; C3-C4-N5-H20 -170°; C1-C2-C7-C8 -178°; C2-C7-C8-C9 -111° | 0.18 |
| 5 | C1-C2-C3-C4 -67°; C2-C3-C4-N5 -175°; C3-C4-N5-H20 11°; C1-C2-C7-C8 178°; C2-C7-C8-C9 -104° | 0.55 |

CN[C@]12CCN[C@H](Br)[C@@]1(C(N)=O)SCN2

| conformer | shape | energy above the lowest (kcal/mol) |
| --- | --- | --- |
| 1 | C1-N2-C3-C4 -60°; C7-C9-C10-N11 47°; C9-C10-N11-H26 171°; N2 on C3 axial; N15 on C3 equatorial; Br8 on C7 axial; C10 on C9 equatorial; S13 on C9 axial; hydrogen bond N2-H···O12 2.02 Å; hydrogen bond N15-H···O12 2.29 Å | 0.00 |
| 2 | C1-N2-C3-C4 -65°; C7-C9-C10-N11 88°; C9-C10-N11-H26 25°; hydrogen bond N2-H···O12 2.03 Å; hydrogen bond N15-H···N6 2.25 Å | 0.79 |
| 3 | C1-N2-C3-C4 -52°; C7-C9-C10-N11 -135°; C9-C10-N11-H26 174°; N2 on C3 axial; N15 on C3 equatorial; Br8 on C7 axial; C10 on C9 equatorial; S13 on C9 axial; hydrogen bond N11-H···N2 1.97 Å | 1.70 |
| 4 | C1-N2-C3-C4 36°; C7-C9-C10-N11 -42°; C9-C10-N11-H26 170°; N2 on C3 equatorial; N15 on C3 axial; Br8 on C7 equatorial; C10 on C9 axial; S13 on C9 equatorial; hydrogen bond N11-H···N6 2.02 Å | 3.05 |
| 5 | C1-N2-C3-C4 -45°; C7-C9-C10-N11 -42°; C9-C10-N11-H26 16°; N2 on C3 equatorial; N15 on C3 axial; Br8 on C7 equatorial; C10 on C9 axial; S13 on C9 equatorial; hydrogen bond N11-H···N6 2.01 Å | 4.25 |

CN[C@]12CCN[C@@H](Br)[C@]1(C(N)=O)SCN2

| conformer | shape | energy above the lowest (kcal/mol) |
| --- | --- | --- |
| 1 | C1-N2-C3-C4 -68°; C7-C9-C10-N11 -48°; C9-C10-N11-H26 9°; N2 on C3 axial; N15 on C3 equatorial; Br8 on C7 equatorial; C10 on C9 axial; S13 on C9 equatorial; hydrogen bond N15-H···O12 1.97 Å | 0.00 |
| 2 | C1-N2-C3-C4 -64°; C7-C9-C10-N11 -125°; C9-C10-N11-H26 10°; N2 on C3 axial; N15 on C3 equatorial; Br8 on C7 equatorial; C10 on C9 axial; S13 on C9 equatorial; hydrogen bond N6-H···O12 2.10 Å | 3.18 |
| 3 | C1-N2-C3-C4 -75°; C7-C9-C10-N11 -41°; C9-C10-N11-H26 -170°; hydrogen bond N2-H···N6 2.26 Å; hydrogen bond N15-H···O12 1.99 Å | 5.01 |
| 4 | C1-N2-C3-C4 -68°; C7-C9-C10-N11 172°; C9-C10-N11-H26 -176°; N2 on C3 axial; N15 on C3 equatorial; Br8 on C7 equatorial; C10 on C9 axial; S13 on C9 equatorial; hydrogen bond N6-H···O12 2.12 Å; hydrogen bond N11-H···N15 1.96 Å | 5.53 |

CN[C@]12CCN[C@@H](Br)[C@@]1(C(N)=O)SCN2

| conformer | shape | energy above the lowest (kcal/mol) |
| --- | --- | --- |
| 1 | C1-N2-C3-C4 -71°; C7-C9-C10-N11 135°; C9-C10-N11-H26 -20°; N2 on C3 axial; N15 on C3 equatorial; Br8 on C7 equatorial; C10 on C9 equatorial; S13 on C9 axial; hydrogen bond N2-H···O12 2.01 Å | 0.00 |
| 2 | C1-N2-C3-C4 -52°; C7-C9-C10-N11 22°; C9-C10-N11-H26 16°; N2 on C3 axial; N15 on C3 equatorial; Br8 on C7 equatorial; C10 on C9 equatorial; S13 on C9 axial; hydrogen bond N2-H···O12 2.14 Å; hydrogen bond N15-H···O12 2.05 Å | 1.04 |
| 3 | C1-N2-C3-C4 -59°; C7-C9-C10-N11 146°; C9-C10-N11-H26 178°; N2 on C3 equatorial; N15 on C3 axial; Br8 on C7 axial; C10 on C9 axial; S13 on C9 equatorial; hydrogen bond N6-H···O12 2.17 Å | 1.69 |
| 4 | C1-N2-C3-C4 -69°; C7-C9-C10-N11 122°; C9-C10-N11-H26 -179°; hydrogen bond N2-H···O12 2.23 Å | 3.67 |
| 5 | C1-N2-C3-C4 51°; C7-C9-C10-N11 149°; C9-C10-N11-H26 -29°; N2 on C3 axial; N15 on C3 equatorial; Br8 on C7 equatorial; C10 on C9 equatorial; S13 on C9 axial | 3.68 |

O=C1NC(=O)[C@H](c2ccccc2)[C@H]1CCl

| conformer | shape | energy above the lowest (kcal/mol) |
| --- | --- | --- |
| 1 | C4-C6-C7-C8 139°; C6-C13-C14-Cl15 56° | 0.00 |
| 2 | C4-C6-C7-C8 132°; C6-C13-C14-Cl15 -64° | 1.10 |
| 3 | C4-C6-C7-C8 -49°; C6-C13-C14-Cl15 -164° | 3.67 |
| 4 | C4-C6-C7-C8 -123°; C6-C13-C14-Cl15 -160° | 4.14 |